## Conformers (computed, isolated molecules, atoms numbered as in the SMILES, hydrogens last, ±0.1 kcal/mol)

### CO[C@H]1CCCCC[C@]1(C)C(C)(C)C

| conformer | shape | relative energy (kcal/mol) |
| --- | --- | --- |
| 1 | C1-O2-C3-C4 81°; C8-C9-C11-C12 -169° | 0.00 |
| 2 | C1-O2-C3-C4 74°; C8-C9-C11-C12 -48° | 0.82 |
| 3 | C1-O2-C3-C4 81°; C8-C9-C11-C12 -47° | 1.77 |
| 4 | C1-O2-C3-C4 83°; C8-C9-C11-C12 -47° | 3.73 |

### O=C1NC(=O)[C@H]([C@@H]2CO2)N1

| conformer | shape | relative energy (kcal/mol) |
| --- | --- | --- |
| 1 | C4-C6-C7-C8 -86° | 0.00 |
| 2 | C4-C6-C7-C8 29° | 1.50 |
| 3 | C4-C6-C7-C8 158° | 3.23 |

### COc1c[nH]c(OC)c1

| conformer | shape | relative energy (kcal/mol) |
| --- | --- | --- |
| 1 | C1-O2-C3-C4 -1°; N5-C6-O7-C8 180° | 0.00 |
| 2 | C1-O2-C3-C4 -180°; N5-C6-O7-C8 180° | 1.63 |
| 3 | C1-O2-C3-C4 0°; N5-C6-O7-C8 0° | 3.88 |
| 4 | C1-O2-C3-C4 180°; N5-C6-O7-C8 0° | 5.06 |

### CC(=O)O/C(CC(C)(C)C)=N/O

| conformer | shape | relative energy (kcal/mol) |
| --- | --- | --- |
| 1 | C1-C2-O4-C5 -178°; C2-O4-C5-C6 76°; O4-C5-C6-C7 79°; C5-C6-C7-C8 61°; C5-N11-O12-H27 -177° | 0.00 |
| 2 | C1-C2-O4-C5 -175°; C2-O4-C5-C6 -120°; O4-C5-C6-C7 85°; C5-C6-C7-C8 175°; C5-N11-O12-H27 180° | 1.01 |
| 3 | C1-C2-O4-C5 -28°; C2-O4-C5-C6 150°; O4-C5-C6-C7 -87°; C5-C6-C7-C8 179°; C5-N11-O12-H27 175° | 3.78 |